**Calculated conformers (gas phase, atoms numbered as in the SMILES, hydrogens last, ±0.4 kJ/mol)**

O=C(N[C@H]1C[C@H]2CCC[C@H]2CN1)[C@H]1NCC[C@@H]1S:

{"conformer": "1", "shape": "O1-C2-N3-C4 -4°; C2-N3-C4-C5 81°; O1-C2-C13-N14 -7°; C16-C17-S18-H41 -59°; hydrogen bond N14-H···O1 2.16 Å", "delta_e_kj_per_mol": 0.0}
{"conformer": "2", "shape": "O1-C2-N3-C4 -9°; C2-N3-C4-C5 174°; O1-C2-C13-N14 -3°; C16-C17-S18-H41 83°; hydrogen bond N14-H···O1 2.20 Å", "delta_e_kj_per_mol": 1.7}
{"conformer": "3", "shape": "O1-C2-N3-C4 -13°; C2-N3-C4-C5 172°; O1-C2-C13-N14 -5°; C16-C17-S18-H41 80°; hydrogen bond N14-H···O1 2.20 Å", "delta_e_kj_per_mol": 2.0}
{"conformer": "4", "shape": "O1-C2-N3-C4 -5°; C2-N3-C4-C5 79°; O1-C2-C13-N14 -153°; C16-C17-S18-H41 -177°", "delta_e_kj_per_mol": 2.1}
{"conformer": "5", "shape": "O1-C2-N3-C4 -2°; C2-N3-C4-C5 82°; O1-C2-C13-N14 1°; C16-C17-S18-H41 79°; hydrogen bond N14-H···O1 2.17 Å", "delta_e_kj_per_mol": 3.0}

O=C(N[C@H]1C[C@H]2CCC[C@@H]2CN1)[C@H]1NCC[C@H]1S:

{"conformer": "1", "shape": "O1-C2-N3-C4 4°; C2-N3-C4-C5 145°; O1-C2-C13-N14 169°; C16-C17-S18-H41 61°; N3 on C4 equatorial; C7 on C6 equatorial; C9 on C10 equatorial", "delta_e_kj_per_mol": 0.0}
{"conformer": "2", "shape": "O1-C2-N3-C4 9°; C2-N3-C4-C5 86°; O1-C2-C13-N14 173°; C16-C17-S18-H41 60°; N3 on C4 equatorial; C7 on C6 equatorial; C9 on C10 equatorial", "delta_e_kj_per_mol": 0.3}
{"conformer": "3", "shape": "O1-C2-N3-C4 2°; C2-N3-C4-C5 166°; O1-C2-C13-N14 165°; C16-C17-S18-H41 -69°; N3 on C4 equatorial; C7 on C6 equatorial; C9 on C10 equatorial", "delta_e_kj_per_mol": 0.6}
{"conformer": "4", "shape": "O1-C2-N3-C4 -2°; C2-N3-C4-C5 71°; O1-C2-C13-N14 179°; C16-C17-S18-H41 175°; N3 on C4 equatorial; C7 on C6 equatorial; C9 on C10 equatorial; hydrogen bond N3-H···N14 2.15 Å", "delta_e_kj_per_mol": 3.8}
{"conformer": "5", "shape": "O1-C2-N3-C4 -4°; C2-N3-C4-C5 143°; O1-C2-C13-N14 -157°; C16-C17-S18-H41 177°; N3 on C4 equatorial; C7 on C6 equatorial; C9 on C10 equatorial", "delta_e_kj_per_mol": 6.1}

O=C(N[C@H]1C[C@H]2CCC[C@@H]2CN1)[C@H]1NCC[C@@H]1S:

{"conformer": "1", "shape": "O1-C2-N3-C4 -6°; C2-N3-C4-C5 170°; O1-C2-C13-N14 -172°; C16-C17-S18-H41 60°; N3 on C4 equatorial; C7 on C6 equatorial; C9 on C10 equatorial", "delta_e_kj_per_mol": 0.0}
{"conformer": "2", "shape": "O1-C2-N3-C4 -1°; C2-N3-C4-C5 115°; O1-C2-C13-N14 -177°; C16-C17-S18-H41 -177°; N3 on C4 equatorial; C7 on C6 equatorial; C9 on C10 equatorial; hydrogen bond N3-H···N14 2.15 Å", "delta_e_kj_per_mol": 1.6}
{"conformer": "3", "shape": "O1-C2-N3-C4 -1°; C2-N3-C4-C5 121°; O1-C2-C13-N14 -169°; C16-C17-S18-H41 59°; N3 on C4 equatorial; C7 on C6 equatorial; C9 on C10 equatorial; hydrogen bond N3-H···N14 2.13 Å", "delta_e_kj_per_mol": 2.9}
{"conformer": "4", "shape": "O1-C2-N3-C4 4°; C2-N3-C4-C5 96°; O1-C2-C13-N14 -163°; C16-C17-S18-H41 -50°; N3 on C4 equatorial; C7 on C6 equatorial; C9 on C10 equatorial; hydrogen bond N3-H···N14 2.15 Å", "delta_e_kj_per_mol": 4.2}
{"conformer": "5", "shape": "O1-C2-N3-C4 2°; C2-N3-C4-C5 90°; O1-C2-C13-N14 -7°; C16-C17-S18-H41 -56°; N3 on C4 equatorial; C7 on C6 equatorial; C9 on C10 equatorial; hydrogen bond N14-H···O1 2.16 Å", "delta_e_kj_per_mol": 8.1}